# Proton affinities of CC(=O)OCOC(F)(F)F (computed, isolated molecules, 298.15 K, machine-learned potential, ±0.5 kcal/mol)

ion formed	atom	proton affinity (kcal/mol)
CC(=[OH+])OCOC(F)(F)F	O	188.9